Conformers of CC(=O)N/C=C(/C)Cc1ccccc1 (computed, gas phase, atoms numbered as in the SMILES, hydrogens last, machine-learned potential, ±0.004 eV):

conformer: shape | ΔE (eV)
- 1: C1-C2-N4-C5 178°; C2-N4-C5-C6 178°; C5-C6-C8-C9 51°; C6-C8-C9-C10 -133° | 0.000
- 2: C1-C2-N4-C5 -178°; C2-N4-C5-C6 -178°; C5-C6-C8-C9 -100°; C6-C8-C9-C10 -140° | 0.016
- 3: C1-C2-N4-C5 180°; C2-N4-C5-C6 -176°; C5-C6-C8-C9 -101°; C6-C8-C9-C10 39° | 0.016
- 4: C1-C2-N4-C5 0°; C2-N4-C5-C6 -178°; C5-C6-C8-C9 -107°; C6-C8-C9-C10 -111° | 0.084
- 5: C1-C2-N4-C5 -2°; C2-N4-C5-C6 173°; C5-C6-C8-C9 64°; C6-C8-C9-C10 -135° | 0.098